# Calculated binding of pairs of molecules (gas phase, best geometry found, against the relaxed molecules far apart, ±0.1 kcal/mol)

pair: binding energy (kcal/mol)
- COC(=O)CS with N-methylacetamide (CNC(C)=O): 7.7
- O/C=C/CO with c1cnc[nH]1: 8.1